Geometry and vibrations, calculated (gas phase, Å, at the energy minimum)

N=CCc1ccco1, C6H7NO:

15
N=CCc1ccco1 C6H7NO
H 0.869 0.456 1.925
C -0.279 -2.259 -0.621
C 0.546 0.845 0.956
C 0.857 -0.463 -1.285
N -0.835 2.823 0.989
C 0.435 -0.281 -0.009
H -1.624 0.935 1.376
H 0.540 -2.247 -2.630
H -0.795 -3.184 -0.440
H 1.287 1.561 0.607
H 1.425 0.240 -1.868
O -0.265 -1.373 0.414
C 0.392 -1.759 -1.684
C -0.763 1.562 1.131
H -1.790 3.143 1.141

Vibrational wavenumbers, cm⁻¹: 50, 72, 147, 300, 372, 441, 610, 636, 669, 745, 803, 821, 878, 899, 931, 966, 1016, 1032, 1101, 1112, 1160, 1183, 1241, 1269, 1293, 1328, 1416, 1424, 1464, 1552, 1647, 1697, 3041, 3056, 3130, 3258, 3269, 3294, 3464
Zero-point energy: 75.5 kcal/mol
Entropy at 298.15 K (vibrations below 60 cm^-1 counted as 60): 358.1 J/(mol K)
Rotational constants (GHz): 5.900, 1.218, 1.124

N=CCc1cccs1, C6H7NS:

15
N=CCc1cccs1 C6H7NS
H 3.129 0.122 -1.263
S -1.331 -0.763 -1.075
C -0.532 0.081 1.192
H -3.542 -0.099 -0.289
C 2.103 0.348 -0.975
C 1.365 -0.794 -0.308
C -1.939 0.286 1.169
C -2.504 -0.128 -0.003
H 0.699 1.601 -0.909
H 0.105 0.339 2.025
N 1.667 1.513 -1.225
H 1.427 -1.666 -0.963
C -0.054 -0.489 0.043
H -2.504 0.714 1.982
H 1.912 -1.063 0.599

Vibrational wavenumbers, cm⁻¹: 34, 108, 139, 281, 289, 485, 512, 576, 632, 672, 710, 756, 769, 852, 870, 915, 918, 972, 1062, 1098, 1136, 1157, 1223, 1233, 1291, 1357, 1396, 1426, 1466, 1483, 1580, 1695, 3036, 3076, 3098, 3207, 3226, 3257, 3408
Zero-point energy: 73.5 kcal/mol
Entropy at 298.15 K (vibrations below 60 cm^-1 counted as 60): 364.1 J/(mol K)
Rotational constants (GHz): 3.446, 1.263, 1.146

N=CCc1ccncc1, C7H8N2:

17
N=CCc1ccncc1 C7H8N2
H 2.604 2.404 1.579
C 1.520 -0.218 -0.069
N 2.492 1.837 0.741
C -0.694 0.706 -0.836
H -2.645 1.368 -1.436
C -2.053 -1.510 -0.076
N -2.754 -0.516 -0.623
C 0.032 -0.339 -0.270
C 1.835 0.781 1.004
H -0.196 1.613 -1.152
H -2.618 -2.385 0.219
H -0.168 -2.315 0.564
H 1.928 -1.191 0.212
C -2.066 0.569 -0.992
C -0.676 -1.469 0.120
H 2.007 0.111 -0.986
H 1.450 0.551 2.001

Vibrational wavenumbers, cm⁻¹: 22, 65, 142, 289, 317, 383, 440, 523, 560, 678, 731, 758, 817, 875, 888, 952, 980, 1005, 1008, 1028, 1092, 1104, 1110, 1164, 1232, 1244, 1262, 1288, 1322, 1371, 1418, 1446, 1479, 1532, 1612, 1647, 1694, 3046, 3052, 3116, 3172, 3174, 3191, 3194, 3464
Zero-point energy: 87.0 kcal/mol
Entropy at 298.15 K (vibrations below 60 cm^-1 counted as 60): 371.5 J/(mol K)
Rotational constants (GHz): 4.273, 1.001, 0.867

C#C/C(CC(F)F)=N/O, C5H5F2NO:

14
C#C/C(CC(F)F)=N/O C5H5F2NO
F -0.316 -1.419 -1.677
C 0.186 -0.156 -1.699
O 1.997 1.026 0.467
H 1.271 -0.221 -1.689
H 2.804 1.107 0.980
F -0.201 0.407 -2.872
N 1.190 0.253 1.303
H -0.023 1.666 -0.643
C -0.387 0.644 -0.553
H -1.470 0.632 -0.642
C -1.732 -1.362 2.101
H -2.452 -1.943 2.621
C -0.896 -0.711 1.526
C 0.029 0.077 0.777

Vibrational wavenumbers, cm⁻¹: 52, 66, 133, 158, 207, 317, 361, 393, 459, 464, 528, 558, 578, 628, 652, 673, 860, 909, 986, 1063, 1112, 1151, 1219, 1277, 1334, 1404, 1409, 1434, 1474, 1653, 2172, 3087, 3128, 3153, 3462, 3840
Zero-point energy: 60.5 kcal/mol
Entropy at 298.15 K (vibrations below 60 cm^-1 counted as 60): 396.1 J/(mol K)
Rotational constants (GHz): 2.037, 1.244, 0.871

C#C/C(CC=C)=N\O, C6H7NO:

15
C#C/C(CC=C)=N\O C6H7NO
H 1.695 -1.018 3.000
H 0.709 0.240 -2.063
H -1.603 0.731 -1.138
C 0.993 -0.901 2.212
H 1.260 2.589 -0.174
C 1.416 1.891 -0.986
C 0.192 -0.791 1.317
N -1.573 -1.481 -0.147
O -1.463 -2.658 0.586
H -2.139 -3.211 0.186
C -0.738 0.730 -0.474
C -0.737 -0.590 0.250
C 0.528 0.936 -1.252
H -0.857 1.534 0.254
H 2.317 1.999 -1.571

Vibrational wavenumbers, cm⁻¹: 50, 67, 138, 170, 262, 287, 358, 398, 437, 460, 584, 634, 655, 664, 740, 796, 914, 942, 949, 1015, 1023, 1120, 1228, 1287, 1316, 1329, 1400, 1456, 1476, 1660, 1695, 2162, 3052, 3109, 3145, 3160, 3239, 3461, 3836
Zero-point energy: 72.4 kcal/mol
Entropy at 298.15 K (vibrations below 60 cm^-1 counted as 60): 385.9 J/(mol K)
Rotational constants (GHz): 3.305, 1.387, 1.049

C#C/C(CCCl)=N/O, C5H6ClNO:

14
C#C/C(CCCl)=N/O C5H6ClNO
Cl -0.792 -2.895 -1.325
H -1.040 -0.019 -1.366
C 0.240 0.756 0.146
H 3.154 0.305 0.475
C -0.789 1.606 0.657
H 0.676 -0.398 -1.592
N 1.421 0.945 0.621
H 0.599 -1.967 0.321
H -2.522 2.876 1.383
C -1.720 2.274 1.036
C -0.319 -1.636 -0.153
O 2.326 0.038 0.068
C -0.121 -0.305 -0.858
H -1.113 -1.578 0.587

Vibrational wavenumbers, cm⁻¹: 49, 91, 136, 156, 214, 281, 342, 396, 465, 534, 556, 617, 648, 670, 762, 785, 862, 984, 1030, 1062, 1155, 1254, 1287, 1315, 1365, 1408, 1489, 1499, 1653, 2168, 3082, 3099, 3138, 3169, 3463, 3838
Zero-point energy: 64.4 kcal/mol
Entropy at 298.15 K (vibrations below 60 cm^-1 counted as 60): 391.5 J/(mol K)
Rotational constants (GHz): 2.406, 0.950, 0.710